Proton affinities of CC(=O)c1ccc2cccc(Cl)c2c1 (calculated, gas phase, 298.15 K, ±0.03 eV)

ion formed,atom,proton affinity (eV)
CC(=[OH+])c1ccc2cccc(Cl)c2c1,O,8.993